## Calculated reaction enthalpies from bond strengths (gas phase, 298.15 K, bond dissociation enthalpies in kJ/mol, machine-learned potential, ±2 kJ/mol)

C#CCCCCCc1ccccc1 + chlorine, ClCl → C#CCCCCCc1cccc(Cl)c1 + hydrogen chloride, Cl: ΔH -124 kJ/mol
  broken: C-H in C#CCCCCCc1ccccc1 471, Cl-Cl in chlorine, ClCl 242
  formed: C-Cl in C#CCCCCCc1cccc(Cl)c1 406, H-Cl in hydrogen chloride, Cl 431

C#CCCCCF + hydrogen chloride, Cl → C#CCC(Cl)CCF + hydrogen, [H][H]: ΔH 56 kJ/mol
  broken: C-H in C#CCCCCF 420, Cl-H in hydrogen chloride, Cl 431
  formed: C-Cl in C#CCC(Cl)CCF 360, H-H in hydrogen, [H][H] 435